Electron affinities of radicals, computed (gas phase, 298.15 K, ±0.5 kcal/mol)

radical,anion,electron affinity (kcal/mol)
[CH2]S(=O)CCB(O)O,[CH2-]S(=O)CCB(O)O,51.6
CS(=O)[CH]CB(O)O,CS(=O)[CH-]CB(O)O,42.2
CS(=O)CCB([O])O,CS(=O)CCB([O-])O,79.1
[O]S(=O)(=O)CC=O,O=CCS(=O)(=O)[O-],115.1
[CH2]C(=O)NC#[N+][O-],[CH2-]C(=O)NC#[N+][O-],58.3
O=C1[CH]CCCC1CO,O=C1[CH-]CCCC1CO,48.6
O=C1CCCC[C]1CO,O=C1CCCC[C-]1CO,46.0
[O]CC1CCCCC1=O,O=C1CCCCC1C[O-],53.7
O=C[C](O)C(O)[N+](=O)[O-],O=C[C-](O)C(O)[N+](=O)[O-],59.9
[O]C(C(O)C=O)[N+](=O)[O-],O=CC(O)C([O-])[N+](=O)[O-],94.4
[S]C=S,S=C[S-],67.2
[C]#CCCP,[C-]#CCCP,69.9
CC=CC(=O)[CH]CC,CC=CC(=O)[CH-]CC,42.1